## Conformers of COC/C=C/F (computed, isolated molecules, atoms numbered as in the SMILES, hydrogens last, ±0.1 kcal/mol)

conformer	shape	energy above the lowest (kcal/mol)
1	C1-O2-C3-C4 -72°; O2-C3-C4-C5 118°	0.00
2	C1-O2-C3-C4 -179°; O2-C3-C4-C5 0°	0.20
3	C1-O2-C3-C4 -177°; O2-C3-C4-C5 -119°	0.23
4	C1-O2-C3-C4 -70°; O2-C3-C4-C5 -109°	1.15
5	C1-O2-C3-C4 83°; O2-C3-C4-C5 11°	1.21